A distorted molecule, calculated positions (Å) and forces (kJ/mol/Å, ±0.9). Atoms in the order of the SMILES, hydrogens last

**C=CC/C=C/[C@H](O)[C@H]1CO1**

Energy above the relaxed shape: 125.5 kJ/mol

atom  x (Å)   y (Å)   z (Å)   Fx (kJ/mol/Å)  Fy (kJ/mol/Å)  Fz (kJ/mol/Å)
C1    2.131   2.166   -1.769  -130.5         526.5          -31.7
C2    1.871   0.946   -1.904  24.8           -617.8         -36.0
C3    0.570   0.334   -2.312  -183.5         209.6          228.0
C4    -0.156  -0.518  -1.239  333.9          185.1          -6.2
C5    0.400   -0.602  -0.026  -46.5          34.3           177.9
C6    -0.333  -1.357  1.093   101.1          -90.6          -129.8
O7    -1.411  -2.032  0.553   -250.2         -136.8         93.7
C8    -0.783  -0.535  2.196   192.9          326.2          383.3
C9    -2.066  0.166   2.289   168.4          -96.5          53.2
O10   -1.794  -1.055  3.077   -21.0          66.8           -86.5
H11   3.026   2.581   -1.475  200.5          33.7           56.6
H12   1.403   2.965   -2.003  3.3            -63.0          19.3
H13   2.701   0.197   -1.734  -90.6          76.6           -2.2
H14   0.662   -0.275  -3.130  37.1           -125.8         -228.4
H15   -0.131  1.191   -2.552  60.2           -90.4          -6.8
H16   -0.991  -1.043  -1.575  -121.9         -73.4          -1.6
H17   1.326   -0.032  0.350   -145.8         -84.7          -103.0
H18   0.358   -2.092  1.500   38.7           -15.6          21.1
H19   -2.014  -2.339  1.324   159.0          80.0           -172.4
H20   0.096   -0.022  2.831   -174.3         -119.4         -148.1
H21   -2.623  0.004   1.437   -167.7         -35.3          -133.2
H22   -2.196  1.104   2.785   12.0           10.1           52.5

Bond to hydrogen, length, relaxed length, force on H away from its neighbour:
C1–H11 1.029 1.080 204.1
C1–H12 1.106 1.081 -51.8
C2–H13 1.131 1.085 -117.6
C3–H14 1.024 1.093 260.6
C3–H15 1.133 1.094 -104.2
C4–H16 1.042 1.083 135.2
C5–H17 1.151 1.085 -193.0
C6–H18 1.088 1.098 43.0
O7–H19 1.026 0.964 -247.0
C8–H20 1.200 1.084 -257.2
C9–H21 1.031 1.081 206.3
C9–H22 1.069 1.081 31.8